**Effects of one substituent, calculated (gas phase, 298.15 K, ±2 kJ/mol)**

Bond dissociation enthalpy:

substituent: molecule; product; bond dissociation enthalpy (kJ/mol)
- methylsulfonyl: CS(=O)(=O)COC(=O)c1cccc(S(C)(=O)=O)c1; CS(=O)(=O)CO[C]=O + CS(=O)(=O)c1c[c]ccc1; 454
- bromo: CS(=O)(=O)COC(=O)c1cccc(Br)c1; CS(=O)(=O)CO[C]=O + Brc1c[c]ccc1; 455
- ethynyl: C#Cc1cccc(C(=O)OCS(C)(=O)=O)c1; C#Cc1c[c]ccc1 + CS(=O)(=O)CO[C]=O; 457
- mercapto: CS(=O)(=O)COC(=O)c1cccc(S)c1; CS(=O)(=O)CO[C]=O + Sc1c[c]ccc1; 457
- acetyl: CC(=O)c1cccc(C(=O)OCS(C)(=O)=O)c1; CC(=O)c1c[c]ccc1 + CS(=O)(=O)CO[C]=O; 457
- H: CS(=O)(=O)COC(=O)c1ccccc1; CS(=O)(=O)CO[C]=O + [c]1ccccc1; 458
- vinyl: C=Cc1cccc(C(=O)OCS(C)(=O)=O)c1; C=Cc1c[c]ccc1 + CS(=O)(=O)CO[C]=O; 458
- methylthio: CSc1cccc(C(=O)OCS(C)(=O)=O)c1; CSc1c[c]ccc1 + CS(=O)(=O)CO[C]=O; 459
- carbamoyl: CS(=O)(=O)COC(=O)c1cccc(C(N)=O)c1; CS(=O)(=O)CO[C]=O + NC(=O)c1c[c]ccc1; 459
- ethyl: CCc1cccc(C(=O)OCS(C)(=O)=O)c1; CCc1c[c]ccc1 + CS(=O)(=O)CO[C]=O; 459
- isopropyl: CC(C)c1cccc(C(=O)OCS(C)(=O)=O)c1; CC(C)c1c[c]ccc1 + CS(=O)(=O)CO[C]=O; 459
- aminomethyl: CS(=O)(=O)COC(=O)c1cccc(CN)c1; CS(=O)(=O)CO[C]=O + NCc1c[c]ccc1; 460

Proton affinity:

substituent: molecule; product; proton affinity (kJ/mol)
- mercapto: COP(=O)(OC)c1ncccc1S; COP(=O)(OC)c1[nH+]cccc1S; 949
- hydroxymethyl: COP(=O)(OC)c1ncccc1CO; COP(=O)(OC)c1[nH+]cccc1CO; 953
- H: COP(=O)(OC)c1ccccn1; COP(=O)(OC)c1cccc[nH+]1; 956
- ethynyl: C#Cc1cccnc1P(=O)(OC)OC; C#Cc1ccc[nH+]c1P(=O)(OC)OC; 958
- methyl: COP(=O)(OC)c1ncccc1C; COP(=O)(OC)c1[nH+]cccc1C; 970
- methoxy: COc1cccnc1P(=O)(OC)OC; COc1ccc[nH+]c1P(=O)(OC)OC; 977
- isopropyl: COP(=O)(OC)c1ncccc1C(C)C; COP(=O)(OC)c1[nH+]cccc1C(C)C; 977
- dimethylamino: COP(=O)(OC)c1ncccc1N(C)C; COP(=O)(OC)c1[nH+]cccc1N(C)C; 988

- nitro: O=[N+]([O-])C1CN(F)CCO1; O=[N+]([O-])C1C[NH+](F)CCO1; 833
- fluoro: FC1CN(F)CCO1; FC1C[NH+](F)CCO1; 849
- mercapto: FN1CCOC(S)C1; F[NH+]1CCOC(S)C1; 856
- bromo: FN1CCOC(Br)C1; F[NH+]1CCOC(Br)C1; 858
- methoxy: COC1CN(F)CCO1; COC1C[NH+](F)CCO1; 859
- ethynyl: C#CC1CN(F)CCO1; C#CC1C[NH+](F)CCO1; 866
- ethyl: CCC1CN(F)CCO1; CCC1C[NH+](F)CCO1; 866
- methylthio: CSC1CN(F)CCO1; CSC1C[NH+](F)CCO1; 872
- carboxy: O=C(O)C1CN(F)CCO1; O=C(O)C1C[NH+](F)CCO1; 872
- cyclopropyl: FN1CCOC(C2CC2)C1; F[NH+]1CCOC(C2CC2)C1; 873
- tert-butyl: CC(C)(C)C1CN(F)CCO1; CC(C)(C)C1C[NH+](F)CCO1; 874
- aminomethyl: NCC1CN(F)CCO1; NCC1C[NH+](F)CCO1; 907